**Conformers of Nc1ccc([C@@H]2C=CCC[C@@H]2CF)cc1, calculated (isolated molecules, atoms numbered as in the SMILES, hydrogens last, ±0.1 kcal/mol)**

conformer	shape	ΔE (kcal/mol)
1	H16-N1-C2-C3 27°; C4-C5-C6-C7 -145°; C10-C11-C12-F13 177°	0.00
2	H16-N1-C2-C3 156°; C4-C5-C6-C7 -140°; C10-C11-C12-F13 65°	0.69
3	H16-N1-C2-C3 -26°; C4-C5-C6-C7 31°; C10-C11-C12-F13 52°	1.45
4	H16-N1-C2-C3 -28°; C4-C5-C6-C7 -140°; C10-C11-C12-F13 -48°	2.85
5	H16-N1-C2-C3 -156°; C4-C5-C6-C7 -144°; C10-C11-C12-F13 -66°	3.09